Reaction enthalpies from bond strengths (computed, gas phase, 298.15 K, bond dissociation enthalpies in kJ/mol, ±2 kJ/mol):

NC(=O)C1CCC(=O)CC1 + OO (hydrogen peroxide) → NC(=O)C1CCC(=O)C(O)C1 + O (water); broken C-H in NC(=O)C1CCC(=O)CC1 390, O-O in OO (hydrogen peroxide) 210; formed C-O in NC(=O)C1CCC(=O)C(O)C1 385, H-O in O (water) 496; ΔH 600 - 881 = -281 kJ/mol

NC1CC(Br)CCC1=O + [H][H] (hydrogen) → O=C1CCC(Br)CC1 + N (ammonia); broken C-N in NC1CC(Br)CCC1=O 334, H-H in [H][H] (hydrogen) 435; formed C-H in O=C1CCC(Br)CC1 387, N-H in N (ammonia) 449; ΔH 769 - 836 = -67 kJ/mol

NC1CC(C=O)CCC1=O + C (methane) → CN (methylamine) + O=CC1CCC(=O)CC1; broken N-C in NC1CC(C=O)CCC1=O 333, C-H in C (methane) 438; formed N-C in CN (methylamine) 352, C-H in O=CC1CCC(=O)CC1 384; ΔH 771 - 736 = 35 kJ/mol